## Electron affinities of radicals (computed, gas phase, 298.15 K, ±2 kJ/mol)

| radical | anion | electron affinity (kJ/mol) |
| --- | --- | --- |
| CSc1coc(C[NH])n1 | CSc1coc(C[NH-])n1 | 121 |
| NC(=O)[CH]Nc1cccc(C=O)c1 | NC(=O)[CH-]Nc1cccc(C=O)c1 | 153 |
| CS(=O)(=O)[CH]Nc1cccc(C(=O)O)c1 | CS(=O)(=O)[CH-]Nc1cccc(C(=O)O)c1 | 195 |
| [CH2]C(=O)OC(CN)CO | [CH2-]C(=O)OC(CN)CO | 209 |
| CC(=O)OC(CN)C[O] | CC(=O)OC(CN)C[O-] | 228 |
| NC(=O)C[N]c1cccc(C=O)c1 | NC(=O)C[N-]c1cccc(C=O)c1 | 234 |
| CN(C)c1cccc(OC[S])c1 | CN(C)c1cccc(OC[S-])c1 | 242 |
| [NH]c1nccc(O)n1 | [NH-]c1nccc(O)n1 | 247 |
| [CH2]S(=O)(=O)CNc1cccc(C(=O)O)c1 | [CH2-]S(=O)(=O)CNc1cccc(C(=O)O)c1 | 252 |
| CS(=O)(=O)C[N]c1cccc(C(=O)O)c1 | CS(=O)(=O)C[N-]c1cccc(C(=O)O)c1 | 259 |
| Nc1nccc([O])n1 | Nc1nccc([O-])n1 | 309 |
| [NH]C(=O)CNc1cccc(C=O)c1 | [NH-]C(=O)CNc1cccc(C=O)c1 | 348 |
| CS(=O)(=O)CNc1cccc(C([O])=O)c1 | CS(=O)(=O)CNc1cccc(C(=O)[O-])c1 | 381 |